Calculated reaction energies (isolated molecules, 298.15 K, from a machine-learned potential, ±0.8 kcal/mol)

reaction	type	heat of reaction (kcal/mol)	ΔG (kcal/mol)	log10 K
O=C(OC[N+](=O)[O-])C(O)Br + N -> NC(O)C(=O)OC[N+](=O)[O-] + Br	exchange of bromine for amino	-0.6	-0.3	0.2
O=C(OC[N+](=O)[O-])C(O)Br -> O=C(Br)C(=O)OC[N+](=O)[O-] + [H][H]	loss of hydrogen from the alcohol	22.0	13.3	-9.7
O=C(OC[N+](=O)[O-])C(O)Br + C -> CC(O)Br + O=COC[N+](=O)[O-]	exchange of groups with methane	4.4	2.0	-1.5
O=C(OC[N+](=O)[O-])C(O)Br + O -> O=C(O)C(O)Br + O=[N+]([O-])CO	hydrolysis of the C(=O)-O bond	-1.1	-2.8	2.0
O=C(OC[N+](=O)[O-])C(O)Br + C -> CC(=O)OC[N+](=O)[O-] + OCBr	exchange of groups with methane	1.0	-1.9	1.4
O=C(OC[N+](=O)[O-])C(O)Br + 3 [H][H] -> NCOC(=O)C(O)Br + 2 O	reduction of the nitro group with hydrogen	-113.3	-110.2	80.8
O=C(OC[N+](=O)[O-])C(O)Br + ClCl -> O=C(OC[N+](=O)[O-])C(O)(Cl)Br + Cl	chlorination of a saturated carbon	-22.9	-22.0	16.1
O=C(OC[N+](=O)[O-])C(O)Br + Cl -> O=C(OC[N+](=O)[O-])C(O)Cl + Br	exchange of bromine for chlorine	2.0	1.9	-1.4
CS(=O)(=O)CC=CC(=O)CS + C=CC=C -> CS(=O)(=O)CC1CC=CCC1C(=O)CS	Diels-Alder reaction with 1,3-butadiene	-39.9	-24.4	17.9
CS(=O)(=O)CC=CC(=O)CS + Cl -> CS(=O)(=O)CC(Cl)CC(=O)CS	addition of hydrogen chloride to the C=C bond	-14.4	-3.1	2.3
CS(=O)(=O)CC=CC(=O)CS + CN -> CN=C(C=CCS(C)(=O)=O)CS + O	imine formation with methylamine	-2.3	-1.0	0.7
CS(=O)(=O)CC=CC(=O)CS + O -> CS(=O)(=O)CC(O)CC(=O)CS	addition of water to the C=C bond	-11.9	-0.6	0.5
CS(=O)(=O)CC=CC(=O)CS + NO -> CS(=O)(=O)CC=CC(CS)=NO + O	oxime formation	-13.1	-11.7	8.5
CS(=O)(=O)CC=CC(=O)CS + Br -> CS(=O)(=O)CC(Br)CC(=O)CS	addition of hydrogen bromide to the C=C bond	-14.4	-3.4	2.5
CS(=O)(=O)CC=CC(=O)CS + Cl -> CS(=O)(=O)CCC(Cl)C(=O)CS	addition of hydrogen chloride to the C=C bond	-12.1	-1.1	0.8
CS(=O)(=O)CC=CC(=O)CS + O -> CS(=O)(=O)CCC(O)C(=O)CS	addition of water to the C=C bond	-11.0	1.1	-0.8
COc1nnn[nH]1 + ClCl -> ClCOc1nnn[nH]1 + Cl	chlorination of a saturated carbon	-27.2	-26.7	19.6
FC(F)(F)c1ccc(C(F)(F)F)s1 + C -> Cc1ccc(C(F)(F)F)s1 + FC(F)F	exchange of groups with methane	1.1	-1.5	1.1
FC(F)(F)c1ccc(C(F)(F)F)s1 + ClCl -> FC(F)(F)c1cc(Cl)c(C(F)(F)F)s1 + Cl	chlorination of the aromatic ring	-24.9	-24.7	18.1
FC(F)(F)c1ccc(C(F)(F)F)s1 + O[N+](=O)[O-] -> O=[N+]([O-])c1cc(C(F)(F)F)sc1C(F)(F)F + O	nitration of the aromatic ring with nitric acid	-21.0	-19.5	14.3
NC(=O)C1CC(CO)CCC1C(=O)O + C -> CC1CC(CO)CCC1C(=O)O + NC=O	exchange of groups with methane	9.5	6.9	-5.0
NC(=O)C1CC(CO)CCC1C(=O)O + CN -> CNC(=O)C1CCC(CO)CC1C(N)=O + O	condensation of the acid with methylamine	-5.7	-4.4	3.3
NC(=O)C1CC(CO)CCC1C(=O)O -> NC(=O)C1CCCC(CO)C1 + O=C=O	loss of carbon dioxide	-3.8	-15.1	11.1
NC(=O)C1CC(CO)CCC1C(=O)O -> NC(=O)C1CC(C=O)CCC1C(=O)O + [H][H]	loss of hydrogen from the alcohol	18.9	10.8	-8.0
NC(=O)C1CC(CO)CCC1C(=O)O + C -> CC1CCC(C(=O)O)C(C(N)=O)C1 + CO	exchange of groups with methane	5.4	3.6	-2.6
NC(=O)C1CC(CO)CCC1C(=O)O + O -> N + O=C(O)C1CCC(CO)CC1C(=O)O	hydrolysis of the C(=O)-N bond	3.7	4.1	-3.0
NC(=O)C1CC(CO)CCC1C(=O)O + ClCl -> NC(=O)C1CC(Cl)(CO)CCC1C(=O)O + Cl	chlorination of a saturated carbon	-34.5	-33.3	24.4
NC(=O)C1CC(CO)CCC1C(=O)O + CO -> COC(=O)C1CCC(CO)CC1C(N)=O + O	esterification with methanol	-4.8	-3.4	2.5
CCC1CC(c2ccccc2)C(=O)O1 + ClCl -> CCC1CC(c2ccc(Cl)cc2)C(=O)O1 + Cl	chlorination of the aromatic ring	-29.3	-28.7	21.1
CCC1CC(c2ccccc2)C(=O)O1 + ClCl -> CCC1CC(c2ccccc2Cl)C(=O)O1 + Cl	chlorination of the aromatic ring	-30.0	-29.2	21.4
CCC1CC(c2ccccc2)C(=O)O1 + ClCl -> CCC1CC(Cl)(c2ccccc2)C(=O)O1 + Cl	chlorination of a saturated carbon	-27.4	-26.4	19.4
CCC1CC(c2ccccc2)C(=O)O1 + ClCl -> O=C1OC(CCCl)CC1c1ccccc1 + Cl	chlorination of a saturated carbon	-28.7	-27.8	20.4
CCC1CC(c2ccccc2)C(=O)O1 + O[N+](=O)[O-] -> CCC1CC(c2ccc([N+](=O)[O-])cc2)C(=O)O1 + O	nitration of the aromatic ring with nitric acid	-30.5	-29.0	21.2
CCC1CC(c2ccccc2)C(=O)O1 + O[N+](=O)[O-] -> CCC1CC(c2ccccc2[N+](=O)[O-])C(=O)O1 + O	nitration of the aromatic ring with nitric acid	-27.8	-26.0	19.1
CCC1CC(c2ccccc2)C(=O)O1 + C -> CC + CC1CC(c2ccccc2)C(=O)O1	exchange of groups with methane	2.8	1.8	-1.3